## Bond dissociation enthalpies, computed (isolated molecules, 298.15 K, ±0.5 kcal/mol)

### c1cc2c(cn1)CCCC2

{"bond": "C-H", "radicals_formed": "[c]1cc2c(cn1)CCCC2 + hydrogen atom, [H]", "bond_dissociation_enthalpy_kcal_per_mol": 107.6}
{"bond": "C-H", "radicals_formed": "[c]1cncc2c1CCCC2 + hydrogen atom, [H]", "bond_dissociation_enthalpy_kcal_per_mol": 112.7}
{"bond": "C-H", "radicals_formed": "[c]1nccc2c1CCCC2 + hydrogen atom, [H]", "bond_dissociation_enthalpy_kcal_per_mol": 106.6}
{"bond": "C-H", "radicals_formed": "[CH]1CCCc2ccncc21 + hydrogen atom, [H]", "bond_dissociation_enthalpy_kcal_per_mol": 86.1}
{"bond": "C-H", "radicals_formed": "[CH]1CCc2ccncc2C1 + hydrogen atom, [H]", "bond_dissociation_enthalpy_kcal_per_mol": 98.7}
{"bond": "C-H", "radicals_formed": "[CH]1CCc2cnccc2C1 + hydrogen atom, [H]", "bond_dissociation_enthalpy_kcal_per_mol": 98.7}
{"bond": "C-H", "radicals_formed": "[CH]1CCCc2cnccc21 + hydrogen atom, [H]", "bond_dissociation_enthalpy_kcal_per_mol": 86.5}

### C=CCOC(=O)OCSC

{"bond": "C-C", "radicals_formed": "vinyl radical, [CH]=C + [CH2]OC(=O)OCSC", "bond_dissociation_enthalpy_kcal_per_mol": 101.0}
{"bond": "C-O", "radicals_formed": "allyl radical, [CH2]C=C + CSCOC([O])=O", "bond_dissociation_enthalpy_kcal_per_mol": 74.7}
{"bond": "C-O", "radicals_formed": "C=CC[O] + CSCO[C]=O", "bond_dissociation_enthalpy_kcal_per_mol": 102.5}
{"bond": "C-O", "radicals_formed": "C=CCO[C]=O + CSC[O]", "bond_dissociation_enthalpy_kcal_per_mol": 99.6}
{"bond": "C-O", "radicals_formed": "C=CCOC([O])=O + [CH2]SC", "bond_dissociation_enthalpy_kcal_per_mol": 81.6}
{"bond": "C-S", "radicals_formed": "[CH2]OC(=O)OCC=C + C[S]", "bond_dissociation_enthalpy_kcal_per_mol": 72.8}
{"bond": "C-S", "radicals_formed": "C=CCOC(=O)OC[S] + methyl radical, [CH3]", "bond_dissociation_enthalpy_kcal_per_mol": 74.0}
{"bond": "C-H", "radicals_formed": "[CH]=CCOC(=O)OCSC + hydrogen atom, [H]", "bond_dissociation_enthalpy_kcal_per_mol": 112.4}
{"bond": "C-H", "radicals_formed": "C=[C]COC(=O)OCSC + hydrogen atom, [H]", "bond_dissociation_enthalpy_kcal_per_mol": 109.8}
{"bond": "C-H", "radicals_formed": "C=C[CH]OC(=O)OCSC + hydrogen atom, [H]", "bond_dissociation_enthalpy_kcal_per_mol": 83.5}
{"bond": "C-H", "radicals_formed": "C=CCOC(=O)O[CH]SC + hydrogen atom, [H]", "bond_dissociation_enthalpy_kcal_per_mol": 95.3}
{"bond": "C-H", "radicals_formed": "[CH2]SCOC(=O)OCC=C + hydrogen atom, [H]", "bond_dissociation_enthalpy_kcal_per_mol": 95.1}

### C#Cc1cc(OC)cc(C(N)=O)c1

{"bond": "C-C", "radicals_formed": "[C]#C + COc1c[c]cc(C(N)=O)c1", "bond_dissociation_enthalpy_kcal_per_mol": 139.5}
{"bond": "C-O", "radicals_formed": "C#Cc1c[c]cc(C(N)=O)c1 + methoxy radical, C[O]", "bond_dissociation_enthalpy_kcal_per_mol": 102.8}
{"bond": "C-O", "radicals_formed": "C#Cc1cc([O])cc(C(N)=O)c1 + methyl radical, [CH3]", "bond_dissociation_enthalpy_kcal_per_mol": 67.3}
{"bond": "C-C", "radicals_formed": "C#Cc1c[c]cc(OC)c1 + N[C]=O", "bond_dissociation_enthalpy_kcal_per_mol": 101.0}
{"bond": "C-N", "radicals_formed": "C#Cc1cc([C]=O)cc(OC)c1 + amino radical, [NH2]", "bond_dissociation_enthalpy_kcal_per_mol": 98.6}
{"bond": "C-H", "radicals_formed": "[C]#Cc1cc(OC)cc(C(N)=O)c1 + hydrogen atom, [H]", "bond_dissociation_enthalpy_kcal_per_mol": 131.2}
{"bond": "C-H", "radicals_formed": "C#Cc1[c]c(OC)cc(C(N)=O)c1 + hydrogen atom, [H]", "bond_dissociation_enthalpy_kcal_per_mol": 114.8}
{"bond": "C-H", "radicals_formed": "C#Cc1cc(O[CH2])cc(C(N)=O)c1 + hydrogen atom, [H]", "bond_dissociation_enthalpy_kcal_per_mol": 98.3}
{"bond": "C-H", "radicals_formed": "C#Cc1cc(OC)[c]c(C(N)=O)c1 + hydrogen atom, [H]", "bond_dissociation_enthalpy_kcal_per_mol": 112.6}
{"bond": "N-H", "radicals_formed": "C#Cc1cc(OC)cc(C([NH])=O)c1 + hydrogen atom, [H]", "bond_dissociation_enthalpy_kcal_per_mol": 110.9}
{"bond": "C-H", "radicals_formed": "C#Cc1[c]c(C(N)=O)cc(OC)c1 + hydrogen atom, [H]", "bond_dissociation_enthalpy_kcal_per_mol": 113.0}

### C#CC(C)(C)CCO

{"bond": "C-C", "radicals_formed": "[C]#C + C[C](C)CCO", "bond_dissociation_enthalpy_kcal_per_mol": 122.6}
{"bond": "C-C", "radicals_formed": "C#C[C](C)CCO + methyl radical, [CH3]", "bond_dissociation_enthalpy_kcal_per_mol": 75.4}
{"bond": "C-C", "radicals_formed": "C#C[C](C)C + [CH2]CO", "bond_dissociation_enthalpy_kcal_per_mol": 76.4}
{"bond": "C-C", "radicals_formed": "C#CC([CH2])(C)C + [CH2]O", "bond_dissociation_enthalpy_kcal_per_mol": 87.9}
{"bond": "C-O", "radicals_formed": "C#CC(C)(C)C[CH2] + hydroxyl radical, [OH]", "bond_dissociation_enthalpy_kcal_per_mol": 94.0}
{"bond": "C-H", "radicals_formed": "[C]#CC(C)(C)CCO + hydrogen atom, [H]", "bond_dissociation_enthalpy_kcal_per_mol": 133.2}
{"bond": "C-H", "radicals_formed": "C#CC([CH2])(C)CCO + hydrogen atom, [H]", "bond_dissociation_enthalpy_kcal_per_mol": 103.2}
{"bond": "C-H", "radicals_formed": "C#CC(C)(C)[CH]CO + hydrogen atom, [H]", "bond_dissociation_enthalpy_kcal_per_mol": 100.1}
{"bond": "C-H", "radicals_formed": "C#CC(C)(C)C[CH]O + hydrogen atom, [H]", "bond_dissociation_enthalpy_kcal_per_mol": 95.5}
{"bond": "O-H", "radicals_formed": "C#CC(C)(C)CC[O] + hydrogen atom, [H]", "bond_dissociation_enthalpy_kcal_per_mol": 105.2}

### CC(=O)NN1CCOC(C(F)(F)F)C1

{"bond": "C-C", "radicals_formed": "methyl radical, [CH3] + O=[C]NN1CCOC(C(F)(F)F)C1", "bond_dissociation_enthalpy_kcal_per_mol": 87.5}
{"bond": "C-N", "radicals_formed": "acetyl radical, C[C]=O + [NH]N1CCOC(C(F)(F)F)C1", "bond_dissociation_enthalpy_kcal_per_mol": 76.1}
{"bond": "N-N", "radicals_formed": "CC([NH])=O + FC(F)(F)C1C[N]CCO1", "bond_dissociation_enthalpy_kcal_per_mol": 71.2}
{"bond": "C-C", "radicals_formed": "CC(=O)NN1C[CH]OCC1 + F[C](F)F", "bond_dissociation_enthalpy_kcal_per_mol": 95.8}
{"bond": "C-F", "radicals_formed": "CC(=O)NN1CCOC([C](F)F)C1 + fluorine atom, [F]", "bond_dissociation_enthalpy_kcal_per_mol": 127.2}
{"bond": "C-H", "radicals_formed": "[CH2]C(=O)NN1CCOC(C(F)(F)F)C1 + hydrogen atom, [H]", "bond_dissociation_enthalpy_kcal_per_mol": 98.1}
{"bond": "N-H", "radicals_formed": "CC(=O)[N]N1CCOC(C(F)(F)F)C1 + hydrogen atom, [H]", "bond_dissociation_enthalpy_kcal_per_mol": 85.0}
{"bond": "C-H", "radicals_formed": "CC(=O)NN1[CH]COC(C(F)(F)F)C1 + hydrogen atom, [H]", "bond_dissociation_enthalpy_kcal_per_mol": 95.1}
{"bond": "C-H", "radicals_formed": "CC(=O)NN1C[CH]OC(C(F)(F)F)C1 + hydrogen atom, [H]", "bond_dissociation_enthalpy_kcal_per_mol": 97.8}
{"bond": "C-H", "radicals_formed": "CC(=O)NN1CCO[C](C(F)(F)F)C1 + hydrogen atom, [H]", "bond_dissociation_enthalpy_kcal_per_mol": 96.5}
{"bond": "C-H", "radicals_formed": "CC(=O)NN1[CH]C(C(F)(F)F)OCC1 + hydrogen atom, [H]", "bond_dissociation_enthalpy_kcal_per_mol": 95.1}

### NC(=S)NOC(F)(F)F

{"bond": "C-N", "radicals_formed": "amino radical, [NH2] + FC(F)(F)ON[C]=S", "bond_dissociation_enthalpy_kcal_per_mol": 94.3}
{"bond": "C-N", "radicals_formed": "N[C]=S + [NH]OC(F)(F)F", "bond_dissociation_enthalpy_kcal_per_mol": 76.9}
{"bond": "N-O", "radicals_formed": "[NH]C(N)=S + [O]C(F)(F)F", "bond_dissociation_enthalpy_kcal_per_mol": 56.3}
{"bond": "C-O", "radicals_formed": "NC(=S)N[O] + F[C](F)F", "bond_dissociation_enthalpy_kcal_per_mol": 68.1}
{"bond": "C-F", "radicals_formed": "NC(=S)NO[C](F)F + fluorine atom, [F]", "bond_dissociation_enthalpy_kcal_per_mol": 128.2}
{"bond": "N-H", "radicals_formed": "[NH]C(=S)NOC(F)(F)F + hydrogen atom, [H]", "bond_dissociation_enthalpy_kcal_per_mol": 100.2}
{"bond": "N-H", "radicals_formed": "NC(=S)[N]OC(F)(F)F + hydrogen atom, [H]", "bond_dissociation_enthalpy_kcal_per_mol": 85.3}

### C#Cc1ccc(NC(C)=O)o1

{"bond": "C-C", "radicals_formed": "[C]#C + CC(=O)Nc1cc[c]o1", "bond_dissociation_enthalpy_kcal_per_mol": 148.0}
{"bond": "C-N", "radicals_formed": "C#Cc1cc[c]o1 + CC([NH])=O", "bond_dissociation_enthalpy_kcal_per_mol": 117.9}
{"bond": "C-N", "radicals_formed": "C#Cc1ccc([NH])o1 + acetyl radical, C[C]=O", "bond_dissociation_enthalpy_kcal_per_mol": 70.3}
{"bond": "C-C", "radicals_formed": "C#Cc1ccc(N[C]=O)o1 + methyl radical, [CH3]", "bond_dissociation_enthalpy_kcal_per_mol": 89.7}
{"bond": "C-H", "radicals_formed": "[C]#Cc1ccc(NC(C)=O)o1 + hydrogen atom, [H]", "bond_dissociation_enthalpy_kcal_per_mol": 120.4}
{"bond": "C-H", "radicals_formed": "C#Cc1[c]cc(NC(C)=O)o1 + hydrogen atom, [H]", "bond_dissociation_enthalpy_kcal_per_mol": 120.3}
{"bond": "C-H", "radicals_formed": "C#Cc1c[c]c(NC(C)=O)o1 + hydrogen atom, [H]", "bond_dissociation_enthalpy_kcal_per_mol": 121.8}
{"bond": "N-H", "radicals_formed": "C#Cc1ccc([N]C(C)=O)o1 + hydrogen atom, [H]", "bond_dissociation_enthalpy_kcal_per_mol": 84.9}
{"bond": "C-H", "radicals_formed": "C#Cc1ccc(NC([CH2])=O)o1 + hydrogen atom, [H]", "bond_dissociation_enthalpy_kcal_per_mol": 97.6}

### CC(=O)OCC(=O)NCCl

{"bond": "C-C", "radicals_formed": "methyl radical, [CH3] + O=[C]OCC(=O)NCCl", "bond_dissociation_enthalpy_kcal_per_mol": 95.5}
{"bond": "C-O", "radicals_formed": "acetyl radical, C[C]=O + [O]CC(=O)NCCl", "bond_dissociation_enthalpy_kcal_per_mol": 98.2}
{"bond": "C-O", "radicals_formed": "CC([O])=O + [CH2]C(=O)NCCl", "bond_dissociation_enthalpy_kcal_per_mol": 85.6}
{"bond": "C-C", "radicals_formed": "[CH2]OC(C)=O + O=[C]NCCl", "bond_dissociation_enthalpy_kcal_per_mol": 87.3}
{"bond": "C-N", "radicals_formed": "CC(=O)OC[C]=O + [NH]CCl", "bond_dissociation_enthalpy_kcal_per_mol": 97.2}
{"bond": "C-N", "radicals_formed": "CC(=O)OCC([NH])=O + [CH2]Cl", "bond_dissociation_enthalpy_kcal_per_mol": 95.7}
{"bond": "C-Cl", "radicals_formed": "[CH2]NC(=O)COC(C)=O + chlorine atom, [Cl]", "bond_dissociation_enthalpy_kcal_per_mol": 77.7}
{"bond": "C-H", "radicals_formed": "[CH2]C(=O)OCC(=O)NCCl + hydrogen atom, [H]", "bond_dissociation_enthalpy_kcal_per_mol": 98.8}
{"bond": "C-H", "radicals_formed": "CC(=O)O[CH]C(=O)NCCl + hydrogen atom, [H]", "bond_dissociation_enthalpy_kcal_per_mol": 92.2}
{"bond": "N-H", "radicals_formed": "CC(=O)OCC(=O)[N]CCl + hydrogen atom, [H]", "bond_dissociation_enthalpy_kcal_per_mol": 113.1}
{"bond": "C-H", "radicals_formed": "CC(=O)OCC(=O)N[CH]Cl + hydrogen atom, [H]", "bond_dissociation_enthalpy_kcal_per_mol": 94.8}